Computed deprotonation enthalpies (gas phase, 298.15 K, from a machine-learned potential, ±0.02 eV):

CS(=O)(=O)c1ccc2nc(CN)[nH]c2c1

{"ion_formed": "CS(=O)(=O)c1ccc2nc(CN)[n-]c2c1", "atom": "N", "deprotonation_enthalpy_ev": 14.244}
{"ion_formed": "[CH2-]S(=O)(=O)c1ccc2nc(CN)[nH]c2c1", "atom": "C", "deprotonation_enthalpy_ev": 15.844}

CCCC(=O)N(C)CCc1ccccc1

{"ion_formed": "CC[CH-]C(=O)N(C)CCc1ccccc1", "atom": "C", "deprotonation_enthalpy_ev": 16.131}

C=Cc1ccc(C(C)=O)o1

{"ion_formed": "C=Cc1ccc(C([CH2-])=O)o1", "atom": "C", "deprotonation_enthalpy_ev": 15.637}

CC(CO)ON=O

{"ion_formed": "CC(C[O-])ON=O", "atom": "O", "deprotonation_enthalpy_ev": 15.862}

CC(C)(CO)CC#N

{"ion_formed": "CC(C)(C[O-])CC#N", "atom": "O", "deprotonation_enthalpy_ev": 15.695}
{"ion_formed": "CC(C)([CH-]C#N)CO", "atom": "C", "deprotonation_enthalpy_ev": 16.050}

Nc1ccc(O)s1

{"ion_formed": "Nc1ccc([O-])s1", "atom": "O", "deprotonation_enthalpy_ev": 14.736}
{"ion_formed": "[NH-]c1ccc(O)s1", "atom": "N", "deprotonation_enthalpy_ev": 15.670}

O=P(O)(O)CCCCC1CC1

{"ion_formed": "O=P([O-])(O)CCCCC1CC1", "atom": "O", "deprotonation_enthalpy_ev": 14.300}

CN=C(Cc1ccc(N)cc1)C(C)C

{"ion_formed": "CN=C(Cc1ccc([NH-])cc1)C(C)C", "atom": "N", "deprotonation_enthalpy_ev": 15.755}